Calculated bond lengths and angles of F[C@H](CBr)c1ccncc1 (gas phase, atoms numbered as in the SMILES, hydrogens last)

{"bond": "F1-C2", "length_angstrom": 1.393}
{"bond": "C2-C3", "length_angstrom": 1.517}
{"bond": "C3-Br4", "length_angstrom": 1.934}
{"bond": "C2-C5", "length_angstrom": 1.501}
{"bond": "C5:C6", "length_angstrom": 1.391}
{"bond": "C6:C7", "length_angstrom": 1.389}
{"bond": "C7:N8", "length_angstrom": 1.336}
{"bond": "N8:C9", "length_angstrom": 1.334}
{"bond": "C9:C10", "length_angstrom": 1.390}
{"bond": "C10:C5", "length_angstrom": 1.388}
{"bond": "C2-H11", "length_angstrom": 1.090}
{"bond": "C3-H12", "length_angstrom": 1.085}
{"bond": "C3-H13", "length_angstrom": 1.084}
{"bond": "C6-H14", "length_angstrom": 1.081}
{"bond": "C7-H15", "length_angstrom": 1.082}
{"bond": "C9-H16", "length_angstrom": 1.082}
{"bond": "C10-H17", "length_angstrom": 1.081}

{"angle": "F1-C2-C3", "value_degrees": 105.4}
{"angle": "F1-C2-C5", "value_degrees": 109.1}
{"angle": "C3-C2-C5", "value_degrees": 113.8}
{"angle": "C2-C3-Br4", "value_degrees": 110.7}
{"angle": "C2-C5-C6", "value_degrees": 120.6}
{"angle": "C2-C5-C10", "value_degrees": 121.3}
{"angle": "C6-C5-C10", "value_degrees": 118.1}
{"angle": "C5-C6-C7", "value_degrees": 118.6}
{"angle": "C6-C7-N8", "value_degrees": 123.9}
{"angle": "C7-N8-C9", "value_degrees": 116.8}
{"angle": "N8-C9-C10", "value_degrees": 123.8}
{"angle": "C9-C10-C5", "value_degrees": 118.8}